Conformers (computed, gas phase, atoms numbered as in the SMILES, hydrogens last, ±0.4 kJ/mol)

Cc1cc(C(=O)[C@@]23CCN[C@@H]2[C@H](C#N)C[C@@H](C(C)(C)C)C3)c(Cl)o1:

conformer: shape | energy above the lowest (kJ/mol)
- 1: C3-C4-C5-O6 169°; C4-C5-C7-C8 70°; C15-C16-C17-C18 -64°; C5 on C7 equatorial; C8 on C7 axial; N10 on C11 equatorial; C13 on C12 axial; C17 on C16 equatorial | 0.0
- 2: C3-C4-C5-O6 179°; C4-C5-C7-C8 57°; C15-C16-C17-C18 -50° | 1.8
- 3: C3-C4-C5-O6 6°; C4-C5-C7-C8 52°; C15-C16-C17-C18 72° | 2.3
- 4: C3-C4-C5-O6 -178°; C4-C5-C7-C8 -175°; C15-C16-C17-C18 -66°; C5 on C7 equatorial; C8 on C7 axial; N10 on C11 equatorial; C13 on C12 axial; C17 on C16 equatorial | 3.9

Cc1cc(C(=O)[C@@]23CCN[C@@H]2[C@H](C#N)C[C@H](C(C)(C)C)C3)c(Cl)o1:

- 1: C3-C4-C5-O6 161°; C4-C5-C7-C8 66°; C15-C16-C17-C18 -67°; C5 on C7 axial; C8 on C7 equatorial; N10 on C11 axial; C13 on C12 equatorial; C17 on C16 equatorial | 0.0
- 2: C3-C4-C5-O6 166°; C4-C5-C7-C8 63°; C15-C16-C17-C18 -69°; C5 on C7 axial; C8 on C7 equatorial; N10 on C11 axial; C13 on C12 equatorial; C17 on C16 equatorial | 0.0
- 3: C3-C4-C5-O6 158°; C4-C5-C7-C8 67°; C15-C16-C17-C18 56°; C5 on C7 axial; C8 on C7 equatorial; N10 on C11 axial; C13 on C12 equatorial; C17 on C16 equatorial | 0.2
- 4: C3-C4-C5-O6 170°; C4-C5-C7-C8 70°; C15-C16-C17-C18 -72° | 2.4
- 5: C3-C4-C5-O6 -13°; C4-C5-C7-C8 71°; C15-C16-C17-C18 51°; C5 on C7 axial; C8 on C7 equatorial; N10 on C11 axial; C13 on C12 equatorial; C17 on C16 equatorial | 3.1

Cc1cc(C(=O)[C@@]23CCN[C@H]2[C@@H](C#N)C[C@H](C(C)(C)C)C3)c(Cl)o1:

- 1: C3-C4-C5-O6 -52°; C4-C5-C7-C8 117°; C15-C16-C17-C18 51°; C5 on C7 axial; C8 on C7 equatorial; N10 on C11 equatorial; C13 on C12 axial; C17 on C16 equatorial; hydrogen bond N10-H···O6 2.20 Å | 0.0
- 2: C3-C4-C5-O6 139°; C4-C5-C7-C8 93°; C15-C16-C17-C18 50°; C5 on C7 axial; C8 on C7 equatorial; N10 on C11 equatorial; C13 on C12 axial; C17 on C16 equatorial; hydrogen bond N10-H···O6 2.22 Å | 6.8

Cc1cc(C(=O)[C@@H]2CCCS2)c(Br)c2ncncc12:

- 1: C3-C4-C5-O6 67°; C4-C5-C7-C8 -173° | 0.0
- 2: C3-C4-C5-O6 64°; C4-C5-C7-C8 -162° | 2.9
- 3: C3-C4-C5-O6 62°; C4-C5-C7-C8 -166° | 3.1

Cc1cc(C(=O)Cc2cc3cnccc3cc2Cl)nnn1:

- 1: C3-C4-C5-O6 5°; C4-C5-C7-C8 173°; C5-C7-C8-C9 106° | 0.0
- 2: C3-C4-C5-O6 2°; C4-C5-C7-C8 170°; C5-C7-C8-C9 106° | 0.4
- 3: C3-C4-C5-O6 18°; C4-C5-C7-C8 69°; C5-C7-C8-C9 -100° | 2.2
- 4: C3-C4-C5-O6 16°; C4-C5-C7-C8 68°; C5-C7-C8-C9 -102° | 2.3
- 5: C3-C4-C5-O6 15°; C4-C5-C7-C8 71°; C5-C7-C8-C9 -100° | 2.6

Cc1cc(C(=O)N[C@@H]2C[C@@H]3CS[C@@H]4CCN[C@]34CS2)ccn1:

- 1: C3-C4-C5-O6 24°; C4-C5-N7-C8 180°; C5-N7-C8-C9 -122°; N7 on C8 equatorial; C11 on C10 equatorial; N16 on C17 axial; C13 on C17 equatorial | 0.0
- 2: C3-C4-C5-O6 -154°; C4-C5-N7-C8 -175°; C5-N7-C8-C9 -133°; N7 on C8 equatorial; C11 on C10 equatorial; N16 on C17 axial; C13 on C17 equatorial | 0.4
- 3: C3-C4-C5-O6 158°; C4-C5-N7-C8 -176°; C5-N7-C8-C9 -130°; N7 on C8 equatorial; C11 on C10 equatorial; N16 on C17 axial; C13 on C17 equatorial | 0.5
- 4: C3-C4-C5-O6 25°; C4-C5-N7-C8 178°; C5-N7-C8-C9 -101°; N7 on C8 equatorial; C11 on C10 equatorial; N16 on C17 axial; C13 on C17 equatorial | 1.4
- 5: C3-C4-C5-O6 26°; C4-C5-N7-C8 -178°; C5-N7-C8-C9 -118°; N7 on C8 equatorial; C11 on C10 equatorial; N16 on C17 axial; C13 on C17 equatorial | 6.2